Calculated effects of one substituent (gas phase, 298.15 K)

**Bond dissociation enthalpy (±2 kJ/mol)**

substituent: molecule; product; bond dissociation enthalpy (kJ/mol)
2-furyl: CC(=O)C(N)(C#N)Cc1ccco1; CC(=O)C([NH])(C#N)Cc1ccco1 + [H]; 426.8
methoxymethyl: COCCC(N)(C#N)C(C)=O; COCCC([NH])(C#N)C(C)=O + [H]; 427.8
methylthio: CSCC(N)(C#N)C(C)=O; CSCC([NH])(C#N)C(C)=O + [H]; 426.6
benzyl: CC(=O)C(N)(C#N)CCc1ccccc1; CC(=O)C([NH])(C#N)CCc1ccccc1 + [H]; 430.3
H: CC(=O)C(C)(N)C#N; CC(=O)C(C)([NH])C#N + [H]; 427.1
ethynyl: C#CCC(N)(C#N)C(C)=O; C#CCC([NH])(C#N)C(C)=O + [H]; 434.0

**Hydrolysis of the C(=O)-N bond with O (±4 kJ/mol)**

substituent: molecule; product; reaction enthalpy (kJ/mol)
methylsulfonyl: CS(=O)(=O)c1cccc(C(=O)NCC(=O)O)c1; CS(=O)(=O)c1cccc(C(=O)O)c1 + NCC(=O)O; 22.9
methyl: Cc1cccc(C(=O)NCC(=O)O)c1; Cc1cccc(C(=O)O)c1 + NCC(=O)O; 20.8
amino: Nc1cccc(C(=O)NCC(=O)O)c1; NCC(=O)O + Nc1cccc(C(=O)O)c1; 21.3
carboxy: O=C(O)CNC(=O)c1cccc(C(=O)O)c1; NCC(=O)O + O=C(O)c1cccc(C(=O)O)c1; 17.3
chloro: O=C(O)CNC(=O)c1cccc(Cl)c1; NCC(=O)O + O=C(O)c1cccc(Cl)c1; 21.6
acetyl: CC(=O)c1cccc(C(=O)NCC(=O)O)c1; CC(=O)c1cccc(C(=O)O)c1 + NCC(=O)O; 21.5
tert-butyl: CC(C)(C)c1cccc(C(=O)NCC(=O)O)c1; CC(C)(C)c1cccc(C(=O)O)c1 + NCC(=O)O; 21.0
isopropyl: CC(C)c1cccc(C(=O)NCC(=O)O)c1; CC(C)c1cccc(C(=O)O)c1 + NCC(=O)O; 20.4
mercapto: O=C(O)CNC(=O)c1cccc(S)c1; NCC(=O)O + O=C(O)c1cccc(S)c1; 22.0
formyl: O=Cc1cccc(C(=O)NCC(=O)O)c1; NCC(=O)O + O=Cc1cccc(C(=O)O)c1; 21.7
fluoro: O=C(O)CNC(=O)c1cccc(F)c1; NCC(=O)O + O=C(O)c1cccc(F)c1; 21.5
ethyl: CCc1cccc(C(=O)NCC(=O)O)c1; CCc1cccc(C(=O)O)c1 + NCC(=O)O; 20.9
vinyl: C=Cc1cccc(C(=O)NCC(=O)O)c1; C=Cc1cccc(C(=O)O)c1 + NCC(=O)O; 21.2
methoxy: COc1cccc(C(=O)NCC(=O)O)c1; COc1cccc(C(=O)O)c1 + NCC(=O)O; 21.8
methylthio: CSc1cccc(C(=O)NCC(=O)O)c1; CSc1cccc(C(=O)O)c1 + NCC(=O)O; 21.7
aminomethyl: NCc1cccc(C(=O)NCC(=O)O)c1; NCC(=O)O + NCc1cccc(C(=O)O)c1; 17.6
hydroxymethyl: O=C(O)CNC(=O)c1cccc(CO)c1; NCC(=O)O + O=C(O)c1cccc(CO)c1; 21.2
cyano: N#Cc1cccc(C(=O)NCC(=O)O)c1; N#Cc1cccc(C(=O)O)c1 + NCC(=O)O; 22.1
methoxycarbonyl: COC(=O)c1cccc(C(=O)NCC(=O)O)c1; COC(=O)c1cccc(C(=O)O)c1 + NCC(=O)O; 20.6
H: O=C(O)CNC(=O)c1ccccc1; NCC(=O)O + O=C(O)c1ccccc1; 20.7

**Proton affinity (±1.8 kJ/mol)**

substituent: molecule; product; proton affinity (kJ/mol)
ethynyl: C#CCSCCO; C#CC[SH+]CCO; 837.4
fluoro: OCCSCF; OCC[SH+]CF; 808.7
vinyl: C=CCSCCO; C=CC[SH+]CCO; 857.3
carboxymethyl: O=C(O)CCSCCO; O=C(O)CC[SH+]CCO; 872.0
trifluoromethyl: OCCSCC(F)(F)F; OCC[SH+]CC(F)(F)F; 809.5
hydroxymethyl: OCCSCCO; OCC[SH+]CCO; 854.2
cyclopropyl: OCCSCC1CC1; OCC[SH+]CC1CC1; 869.5
acetyl: CC(=O)CSCCO; CC(=O)C[SH+]CCO; 857.6
tert-butyl: CC(C)(C)CSCCO; CC(C)(C)C[SH+]CCO; 872.8
methoxy: COCSCCO; COC[SH+]CCO; 842.9
methoxycarbonyl: COC(=O)CSCCO; COC(=O)C[SH+]CCO; 845.6
ethyl: CCCSCCO; CCC[SH+]CCO; 867.0
H: CSCCO; C[SH+]CCO; 851.2
nitro: O=[N+]([O-])CSCCO; O=[N+]([O-])C[SH+]CCO; 792.3
methyl: CCSCCO; CC[SH+]CCO; 862.4
amino: NCSCCO; NC[SH+]CCO; 853.4
carbamoyl: NC(=O)CSCCO; NC(=O)C[SH+]CCO; 854.7
phenyl: OCCSCc1ccccc1; OCC[SH+]Cc1ccccc1; 869.5
acetamido: CC(=O)NCSCCO; CC(=O)NC[SH+]CCO; 862.3
methylsulfonyl: CS(=O)(=O)CSCCO; CS(=O)(=O)C[SH+]CCO; 821.3